**Proton affinities of CN=C(Cc1ccc(Cl)cc1)c1ccco1 (calculated, isolated molecules, 298.15 K, machine-learned potential, ±0.6 kcal/mol)**

ion formed: atom | proton affinity (kcal/mol)
- C[NH+]=C(Cc1ccc(Cl)cc1)c1ccco1: N | 236.5